Enthalpies of homolysis (computed, gas phase, 298.15 K, some bonds left out, machine-learned potential, ±0.5 kcal/mol)

**Cc1cc2cccc(Cc3ccccc3)c2[nH]1**

bond: radicals formed | enthalpy of homolysis (kcal/mol)
- C-H: Cc1[c]c2cccc(Cc3ccccc3)c2[nH]1 + [H] (hydrogen atom) | 119.7
- C-H: Cc1cc2cccc(Cc3[c]cccc3)c2[nH]1 + [H] (hydrogen atom) | 113.4
- C-H: Cc1cc2[c]ccc(Cc3ccccc3)c2[nH]1 + [H] (hydrogen atom) | 113.1
- C-H: Cc1cc2cc[c]c(Cc3ccccc3)c2[nH]1 + [H] (hydrogen atom) | 113.0
- C-H: Cc1cc2cccc(Cc3cc[c]cc3)c2[nH]1 + [H] (hydrogen atom) | 112.9
- C-H: Cc1cc2c[c]cc(Cc3ccccc3)c2[nH]1 + [H] (hydrogen atom) | 112.9
- C-H: Cc1cc2cccc(Cc3c[c]ccc3)c2[nH]1 + [H] (hydrogen atom) | 112.5
- C-C: [CH3] (methyl radical) + [c]1cc2cccc(Cc3ccccc3)c2[nH]1 | 111.3
- C-C: Cc1cc2ccc[c]c2[nH]1 + [CH2]c1ccccc1 (benzyl radical) | 93.8
- C-C: [CH2]c1cccc2cc(C)[nH]c12 + [c]1ccccc1 (phenyl radical) | 91.6
- N-H: CC1=Cc2cccc(Cc3ccccc3)c2[N]1 + [H] (hydrogen atom) | 91.5
- C-H: [CH2]c1cc2cccc(Cc3ccccc3)c2[nH]1 + [H] (hydrogen atom) | 87.0
- C-H: Cc1cc2cccc([CH]c3ccccc3)c2[nH]1 + [H] (hydrogen atom) | 83.8

**CC(O[N+](=O)[O-])C(=O)O**

- O-H: CC(O[N+](=O)[O-])C([O])=O + [H] (hydrogen atom) | 111.7
- C-O: CC([C]=O)O[N+](=O)[O-] + [OH] (hydroxyl radical) | 109.3
- C-H: [CH2]C(O[N+](=O)[O-])C(=O)O + [H] (hydrogen atom) | 103.7
- C-O: C[CH]C(=O)O + [O][N+](=O)[O-] | 74.0
- N-O: CC([O])C(=O)O + O=[N+][O-] | 41.3

**CN(C)c1cccc(OCCO)c1**

- C-H: CN(C)c1cc[c]c(OCCO)c1 + [H] (hydrogen atom) | 113.8
- C-H: CN(C)c1[c]ccc(OCCO)c1 + [H] (hydrogen atom) | 112.2
- C-H: CN(C)c1c[c]cc(OCCO)c1 + [H] (hydrogen atom) | 112.2
- C-H: CN(C)c1[c]c(OCCO)ccc1 + [H] (hydrogen atom) | 111.5
- O-H: CN(C)c1cccc(OCC[O])c1 + [H] (hydrogen atom) | 107.0
- C-O: CN(C)c1c[c]ccc1 + [O]CCO | 102.2
- C-H: CN(C)c1cccc(O[CH]CO)c1 + [H] (hydrogen atom) | 97.0
- C-O: [CH2]COc1cccc(N(C)C)c1 + [OH] (hydroxyl radical) | 96.1
- C-H: CN(C)c1cccc(OC[CH]O)c1 + [H] (hydrogen atom) | 95.6
- C-N: C[N]C + OCCOc1c[c]ccc1 | 94.7
- C-H: [CH2]N(C)c1cccc(OCCO)c1 + [H] (hydrogen atom) | 90.1
- C-C: [CH2]Oc1cccc(N(C)C)c1 + [CH2]O | 86.1
- C-N: [CH3] (methyl radical) + C[N]c1cccc(OCCO)c1 | 69.7
- C-O: CN(C)c1cccc([O])c1 + [CH2]CO | 67.9

**C#CCSCC#C**

- C-H: [C]#CCSCC#C + [H] (hydrogen atom) | 133.4
- C-C: [C]#C + C#CCS[CH2] | 117.6
- C-H: C#C[CH]SCC#C + [H] (hydrogen atom) | 85.2
- C-S: C#C[CH2] + C#CC[S] | 63.4

**COC(=O)C(C)(C)CC(=O)O**

- O-H: COC(=O)C(C)(C)CC([O])=O + [H] (hydrogen atom) | 110.3
- C-O: COC(=O)C(C)(C)C[C]=O + [OH] (hydroxyl radical) | 109.7
- C-H: [CH2]C(C)(CC(=O)O)C(=O)OC + [H] (hydrogen atom) | 102.5
- C-O: C[O] (methoxy radical) + CC(C)([C]=O)CC(=O)O | 100.3
- C-H: [CH2]OC(=O)C(C)(C)CC(=O)O + [H] (hydrogen atom) | 99.7
- C-H: COC(=O)C(C)(C)[CH]C(=O)O + [H] (hydrogen atom) | 95.7
- C-C: [CH2]C(C)(C)C(=O)OC + O=[C]O | 93.9
- C-C: CO[C]=O + C[C](C)CC(=O)O | 90.5
- C-O: [CH3] (methyl radical) + CC(C)(CC(=O)O)C([O])=O | 87.8
- C-C: COC(=O)[C](C)CC(=O)O + [CH3] (methyl radical) | 81.5
- C-C: COC(=O)[C](C)C + [CH2]C(=O)O | 76.5

**CC(=NO)[N+](=O)[O-]**

- C-C: [CH3] (methyl radical) + O=[N+]([O-])[C]=NO | 106.1
- C-H: [CH2]C(=NO)[N+](=O)[O-] + [H] (hydrogen atom) | 89.5
- O-H: CC(=N[O])[N+](=O)[O-] + [H] (hydrogen atom) | 84.5
- N-O: CC(=[N])[N+](=O)[O-] + [OH] (hydroxyl radical) | 63.9
- C-N: C[C]=NO + O=[N+][O-] | 60.3